## Calculated heats of reaction (gas phase, 298.15 K, ±0.04 eV)

reaction,reaction enthalpy (eV),Gibbs energy of reaction (eV)
COC1CCCCCC1C(F)(F)F + ClCl ⇌ COC1CCCCCC1(Cl)C(F)(F)F + Cl,-1.068,-1.018
COC1CCCCCC1C(F)(F)F + C ⇌ COC1CCCCCC1C + FC(F)F,0.422,0.328
COC1CCCCCC1C(F)(F)F + ClCl ⇌ COC1C(Cl)CCCCC1C(F)(F)F + Cl,-1.291,-1.271
COC1CCCCCNC1C(=O)Nc1cccs1 + O ⇌ COC1CCCCCNC1C(=O)O + Nc1cccs1,0.384,0.266
COC1CCCCCNC1C(=O)Nc1cccs1 + ClCl ⇌ COC1CCCCCNC1C(=O)Nc1cc(Cl)cs1 + Cl,-1.080,-1.057
COC1CCCCCNC1C(=O)Nc1cccs1 + O[N+](=O)[O-] ⇌ COC1CCCCCNC1C(=O)Nc1ccc([N+](=O)[O-])s1 + O,-1.194,-1.142
COC1CCCCCNC1C(=O)Nc1cccs1 + ClCl ⇌ COC1CC(Cl)CCCNC1C(=O)Nc1cccs1 + Cl,-1.343,-1.314